Conformers of O=C1OC[C@@H]([C@@H]2CO2)[C@H]1OC(F)(F)F, computed (gas phase, atoms numbered as in the SMILES, hydrogens last, ±0.4 kJ/mol):

conformer	shape	relative energy (kJ/mol)
1	C4-C5-C6-C7 24°; C5-C9-O10-C11 -131°; C9-O10-C11-F12 -57°	0.0
2	C4-C5-C6-C7 -94°; C5-C9-O10-C11 -151°; C9-O10-C11-F12 60°	6.0
3	C4-C5-C6-C7 40°; C5-C9-O10-C11 -118°; C9-O10-C11-F12 -63°	6.9
4	C4-C5-C6-C7 25°; C5-C9-O10-C11 -170°; C9-O10-C11-F12 18°	7.6